# Enthalpies of homolysis (calculated, gas phase, 298.15 K, some bonds left out, ±0.02 eV)

## CC(=O)Nc1cc(C(N)=O)no1

{"bond": "C-H", "radicals_formed": "CC(=O)Nc1[c]c(C(N)=O)no1 + [H] (hydrogen atom)", "enthalpy_of_homolysis_ev": 5.388}
{"bond": "C-N", "radicals_formed": "CC([NH])=O + NC(=O)c1c[c]on1", "enthalpy_of_homolysis_ev": 5.106}
{"bond": "N-H", "radicals_formed": "CC(=O)Nc1cc(C([NH])=O)no1 + [H] (hydrogen atom)", "enthalpy_of_homolysis_ev": 5.029}
{"bond": "C-C", "radicals_formed": "CC(=O)Nc1c[c]no1 + N[C]=O", "enthalpy_of_homolysis_ev": 4.556}
{"bond": "C-N", "radicals_formed": "CC(=O)Nc1cc([C]=O)no1 + [NH2] (amino radical)", "enthalpy_of_homolysis_ev": 4.479}
{"bond": "C-H", "radicals_formed": "[CH2]C(=O)Nc1cc(C(N)=O)no1 + [H] (hydrogen atom)", "enthalpy_of_homolysis_ev": 4.245}
{"bond": "N-H", "radicals_formed": "CC(=O)[N]c1cc(C(N)=O)no1 + [H] (hydrogen atom)", "enthalpy_of_homolysis_ev": 4.103}
{"bond": "C-C", "radicals_formed": "[CH3] (methyl radical) + NC(=O)c1cc(N[C]=O)on1", "enthalpy_of_homolysis_ev": 3.921}
{"bond": "C-N", "radicals_formed": "C[C]=O (acetyl radical) + [NH]c1cc(C(N)=O)no1", "enthalpy_of_homolysis_ev": 3.411}

## OC1CCCC1Cl

{"bond": "O-H", "radicals_formed": "[O]C1CCCC1Cl + [H] (hydrogen atom)", "enthalpy_of_homolysis_ev": 4.566}
{"bond": "C-H", "radicals_formed": "OC1[CH]CCC1Cl + [H] (hydrogen atom)", "enthalpy_of_homolysis_ev": 4.226}
{"bond": "C-H", "radicals_formed": "OC1C[CH]CC1Cl + [H] (hydrogen atom)", "enthalpy_of_homolysis_ev": 4.209}
{"bond": "C-H", "radicals_formed": "OC1CC[CH]C1Cl + [H] (hydrogen atom)", "enthalpy_of_homolysis_ev": 4.188}
{"bond": "C-H", "radicals_formed": "OC1CCC[C]1Cl + [H] (hydrogen atom)", "enthalpy_of_homolysis_ev": 4.138}
{"bond": "C-O", "radicals_formed": "[OH] (hydroxyl radical) + ClC1[CH]CCC1", "enthalpy_of_homolysis_ev": 4.002}
{"bond": "C-H", "radicals_formed": "O[C]1CCCC1Cl + [H] (hydrogen atom)", "enthalpy_of_homolysis_ev": 3.992}
{"bond": "C-Cl", "radicals_formed": "OC1[CH]CCC1 + [Cl] (chlorine atom)", "enthalpy_of_homolysis_ev": 3.645}

## CS(=O)(=O)CC(=O)Nc1cccc(S)c1

{"bond": "C-H", "radicals_formed": "CS(=O)(=O)CC(=O)Nc1[c]ccc(S)c1 + [H] (hydrogen atom)", "enthalpy_of_homolysis_ev": 4.963}
{"bond": "C-H", "radicals_formed": "CS(=O)(=O)CC(=O)Nc1cc[c]c(S)c1 + [H] (hydrogen atom)", "enthalpy_of_homolysis_ev": 4.940}
{"bond": "C-N", "radicals_formed": "CS(=O)(=O)CC([NH])=O + Sc1c[c]ccc1", "enthalpy_of_homolysis_ev": 4.919}
{"bond": "C-H", "radicals_formed": "CS(=O)(=O)CC(=O)Nc1[c]c(S)ccc1 + [H] (hydrogen atom)", "enthalpy_of_homolysis_ev": 4.909}
{"bond": "C-H", "radicals_formed": "CS(=O)(=O)CC(=O)Nc1c[c]cc(S)c1 + [H] (hydrogen atom)", "enthalpy_of_homolysis_ev": 4.903}
{"bond": "C-H", "radicals_formed": "[CH2]S(=O)(=O)CC(=O)Nc1cccc(S)c1 + [H] (hydrogen atom)", "enthalpy_of_homolysis_ev": 4.557}
{"bond": "C-H", "radicals_formed": "CS(=O)(=O)[CH]C(=O)Nc1cccc(S)c1 + [H] (hydrogen atom)", "enthalpy_of_homolysis_ev": 4.312}
{"bond": "N-H", "radicals_formed": "CS(=O)(=O)CC(=O)[N]c1cccc(S)c1 + [H] (hydrogen atom)", "enthalpy_of_homolysis_ev": 4.242}
{"bond": "C-C", "radicals_formed": "[CH2]S(C)(=O)=O + O=[C]Nc1cccc(S)c1", "enthalpy_of_homolysis_ev": 3.964}
{"bond": "C-N", "radicals_formed": "CS(=O)(=O)C[C]=O + [NH]c1cccc(S)c1", "enthalpy_of_homolysis_ev": 3.866}
{"bond": "C-S", "radicals_formed": "CS(=O)(=O)CC(=O)Nc1c[c]ccc1 + [SH] (sulfanyl radical)", "enthalpy_of_homolysis_ev": 3.816}
{"bond": "S-H", "radicals_formed": "CS(=O)(=O)CC(=O)Nc1cccc([S])c1 + [H] (hydrogen atom)", "enthalpy_of_homolysis_ev": 3.521}
{"bond": "C-S", "radicals_formed": "[CH3] (methyl radical) + O=C(C[S](=O)=O)Nc1cccc(S)c1", "enthalpy_of_homolysis_ev": 3.240}
{"bond": "C-S", "radicals_formed": "C[S](=O)=O + [CH2]C(=O)Nc1cccc(S)c1", "enthalpy_of_homolysis_ev": 2.986}

## C=CCOC(C=C)CC=C

{"bond": "C-H", "radicals_formed": "[CH]=CCOC(C=C)CC=C + [H] (hydrogen atom)", "enthalpy_of_homolysis_ev": 4.847}
{"bond": "C-H", "radicals_formed": "[CH]=CC(CC=C)OCC=C + [H] (hydrogen atom)", "enthalpy_of_homolysis_ev": 4.838}
{"bond": "C-H", "radicals_formed": "[CH]=CCC(C=C)OCC=C + [H] (hydrogen atom)", "enthalpy_of_homolysis_ev": 4.828}
{"bond": "C-H", "radicals_formed": "C=[C]C(CC=C)OCC=C + [H] (hydrogen atom)", "enthalpy_of_homolysis_ev": 4.754}
{"bond": "C-H", "radicals_formed": "C=[C]COC(C=C)CC=C + [H] (hydrogen atom)", "enthalpy_of_homolysis_ev": 4.704}
{"bond": "C-H", "radicals_formed": "C=[C]CC(C=C)OCC=C + [H] (hydrogen atom)", "enthalpy_of_homolysis_ev": 4.697}
{"bond": "C-C", "radicals_formed": "[CH2]C(C=C)OCC=C + [CH]=C (vinyl radical)", "enthalpy_of_homolysis_ev": 4.422}
{"bond": "C-C", "radicals_formed": "C=CC[CH]OCC=C + [CH]=C (vinyl radical)", "enthalpy_of_homolysis_ev": 4.227}
{"bond": "C-C", "radicals_formed": "[CH]=C (vinyl radical) + [CH2]OC(C=C)CC=C", "enthalpy_of_homolysis_ev": 4.217}
{"bond": "C-H", "radicals_formed": "C=C[CH]C(C=C)OCC=C + [H] (hydrogen atom)", "enthalpy_of_homolysis_ev": 3.799}
{"bond": "C-H", "radicals_formed": "C=CCO[C](C=C)CC=C + [H] (hydrogen atom)", "enthalpy_of_homolysis_ev": 3.664}
{"bond": "C-H", "radicals_formed": "C=C[CH]OC(C=C)CC=C + [H] (hydrogen atom)", "enthalpy_of_homolysis_ev": 3.509}
{"bond": "C-O", "radicals_formed": "C=CC[O] + C=C[CH]CC=C", "enthalpy_of_homolysis_ev": 3.197}
{"bond": "C-O", "radicals_formed": "[CH2]C=C (allyl radical) + C=CCC([O])C=C", "enthalpy_of_homolysis_ev": 3.130}
{"bond": "C-C", "radicals_formed": "C=C[CH]OCC=C + [CH2]C=C (allyl radical)", "enthalpy_of_homolysis_ev": 2.511}

## CS(=O)(=O)C1NC(C=O)CC1C#N

{"bond": "C-C", "radicals_formed": "CS(=O)(=O)C1[CH]CC(C=O)N1 + [C]#N", "enthalpy_of_homolysis_ev": 5.016}
{"bond": "C-H", "radicals_formed": "[CH2]S(=O)(=O)C1NC(C=O)CC1C#N + [H] (hydrogen atom)", "enthalpy_of_homolysis_ev": 4.545}
{"bond": "C-H", "radicals_formed": "CS(=O)(=O)C1NC(C=O)[CH]C1C#N + [H] (hydrogen atom)", "enthalpy_of_homolysis_ev": 4.338}
{"bond": "N-H", "radicals_formed": "CS(=O)(=O)C1[N]C(C=O)CC1C#N + [H] (hydrogen atom)", "enthalpy_of_homolysis_ev": 4.228}
{"bond": "C-H", "radicals_formed": "CS(=O)(=O)C1NC(C=O)C[C]1C#N + [H] (hydrogen atom)", "enthalpy_of_homolysis_ev": 3.959}
{"bond": "C-H", "radicals_formed": "CS(=O)(=O)C1NC([C]=O)CC1C#N + [H] (hydrogen atom)", "enthalpy_of_homolysis_ev": 3.951}
{"bond": "C-H", "radicals_formed": "CS(=O)(=O)[C]1NC(C=O)CC1C#N + [H] (hydrogen atom)", "enthalpy_of_homolysis_ev": 3.925}
{"bond": "C-C", "radicals_formed": "CS(=O)(=O)C1N[CH]CC1C#N + [CH]=O (formyl radical)", "enthalpy_of_homolysis_ev": 3.386}
{"bond": "C-H", "radicals_formed": "CS(=O)(=O)C1N[C](C=O)CC1C#N + [H] (hydrogen atom)", "enthalpy_of_homolysis_ev": 3.374}
{"bond": "C-S", "radicals_formed": "[CH3] (methyl radical) + N#CC1CC(C=O)NC1[S](=O)=O", "enthalpy_of_homolysis_ev": 3.040}
{"bond": "C-S", "radicals_formed": "C[S](=O)=O + N#CC1[CH]NC(C=O)C1", "enthalpy_of_homolysis_ev": 2.888}

## N#CCCC(=O)C=CO

{"bond": "C-C", "radicals_formed": "[C]#N + [CH2]CC(=O)C=CO", "enthalpy_of_homolysis_ev": 5.230}
{"bond": "C-O", "radicals_formed": "[CH]=CC(=O)CCC#N + [OH] (hydroxyl radical)", "enthalpy_of_homolysis_ev": 5.167}
{"bond": "C-H", "radicals_formed": "N#CCCC(=O)[C]=CO + [H] (hydrogen atom)", "enthalpy_of_homolysis_ev": 5.058}
{"bond": "C-C", "radicals_formed": "N#CCC[C]=O + [CH]=CO", "enthalpy_of_homolysis_ev": 4.717}
{"bond": "O-H", "radicals_formed": "N#CCCC(=O)C=C[O] + [H] (hydrogen atom)", "enthalpy_of_homolysis_ev": 4.126}
{"bond": "C-H", "radicals_formed": "N#C[CH]CC(=O)C=CO + [H] (hydrogen atom)", "enthalpy_of_homolysis_ev": 4.050}
{"bond": "C-H", "radicals_formed": "N#CC[CH]C(=O)C=CO + [H] (hydrogen atom)", "enthalpy_of_homolysis_ev": 4.048}
{"bond": "C-C", "radicals_formed": "[CH2]CC#N + O=[C]C=CO", "enthalpy_of_homolysis_ev": 3.868}
{"bond": "C-C", "radicals_formed": "[CH2]C#N + [CH2]C(=O)C=CO", "enthalpy_of_homolysis_ev": 3.347}

## O=C(Cc1ccncc1)C(O)c1ccc(Cl)cc1

{"bond": "C-H", "radicals_formed": "O=C(Cc1ccncc1)C(O)c1c[c]c(Cl)cc1 + [H] (hydrogen atom)", "enthalpy_of_homolysis_ev": 4.968}
{"bond": "C-H", "radicals_formed": "O=C(Cc1[c]cncc1)C(O)c1ccc(Cl)cc1 + [H] (hydrogen atom)", "enthalpy_of_homolysis_ev": 4.917}
{"bond": "C-H", "radicals_formed": "O=C(Cc1ccncc1)C(O)c1[c]cc(Cl)cc1 + [H] (hydrogen atom)", "enthalpy_of_homolysis_ev": 4.899}
{"bond": "C-H", "radicals_formed": "O=C(Cc1c[c]ncc1)C(O)c1ccc(Cl)cc1 + [H] (hydrogen atom)", "enthalpy_of_homolysis_ev": 4.668}
{"bond": "O-H", "radicals_formed": "[O]C(C(=O)Cc1ccncc1)c1ccc(Cl)cc1 + [H] (hydrogen atom)", "enthalpy_of_homolysis_ev": 4.656}
{"bond": "C-C", "radicals_formed": "[CH2]C(=O)C(O)c1ccc(Cl)cc1 + [c]1ccncc1", "enthalpy_of_homolysis_ev": 4.238}
{"bond": "C-Cl", "radicals_formed": "O=C(Cc1ccncc1)C(O)c1cc[c]cc1 + [Cl] (chlorine atom)", "enthalpy_of_homolysis_ev": 4.217}
{"bond": "C-C", "radicals_formed": "O=C([CH]O)Cc1ccncc1 + Clc1cc[c]cc1", "enthalpy_of_homolysis_ev": 3.756}
{"bond": "C-H", "radicals_formed": "O=C([CH]c1ccncc1)C(O)c1ccc(Cl)cc1 + [H] (hydrogen atom)", "enthalpy_of_homolysis_ev": 3.748}
{"bond": "C-O", "radicals_formed": "O=C([CH]c1ccc(Cl)cc1)Cc1ccncc1 + [OH] (hydroxyl radical)", "enthalpy_of_homolysis_ev": 3.527}
{"bond": "C-C", "radicals_formed": "O=[C]C(O)c1ccc(Cl)cc1 + [CH2]c1ccncc1", "enthalpy_of_homolysis_ev": 3.358}
{"bond": "C-H", "radicals_formed": "O=C(Cc1ccncc1)[C](O)c1ccc(Cl)cc1 + [H] (hydrogen atom)", "enthalpy_of_homolysis_ev": 3.309}
{"bond": "C-C", "radicals_formed": "O=[C]Cc1ccncc1 + O[CH]c1ccc(Cl)cc1", "enthalpy_of_homolysis_ev": 3.119}

## C=CN1CCC(C(N)=O)C1

{"bond": "C-H", "radicals_formed": "[CH]=CN1CCC(C(N)=O)C1 + [H] (hydrogen atom)", "enthalpy_of_homolysis_ev": 4.944}
{"bond": "N-H", "radicals_formed": "C=CN1CCC(C([NH])=O)C1 + [H] (hydrogen atom)", "enthalpy_of_homolysis_ev": 4.936}
{"bond": "C-H", "radicals_formed": "C=[C]N1CCC(C(N)=O)C1 + [H] (hydrogen atom)", "enthalpy_of_homolysis_ev": 4.662}
{"bond": "C-N", "radicals_formed": "C=CN1CCC([C]=O)C1 + [NH2] (amino radical)", "enthalpy_of_homolysis_ev": 4.335}
{"bond": "C-H", "radicals_formed": "C=CN1C[CH]C(C(N)=O)C1 + [H] (hydrogen atom)", "enthalpy_of_homolysis_ev": 4.223}
{"bond": "C-N", "radicals_formed": "[CH]=C (vinyl radical) + NC(=O)C1CC[N]C1", "enthalpy_of_homolysis_ev": 4.142}
{"bond": "C-H", "radicals_formed": "C=CN1CC[C](C(N)=O)C1 + [H] (hydrogen atom)", "enthalpy_of_homolysis_ev": 3.991}
{"bond": "C-H", "radicals_formed": "C=CN1[CH]CC(C(N)=O)C1 + [H] (hydrogen atom)", "enthalpy_of_homolysis_ev": 3.918}
{"bond": "C-H", "radicals_formed": "C=CN1[CH]C(C(N)=O)CC1 + [H] (hydrogen atom)", "enthalpy_of_homolysis_ev": 3.899}
{"bond": "C-C", "radicals_formed": "C=CN1C[CH]CC1 + N[C]=O", "enthalpy_of_homolysis_ev": 3.721}